Acidities of NCC(N)C(=O)NCO, computed (gas phase, 298.15 K, ±2 kJ/mol)

ion formed: atom, deprotonation enthalpy (kJ/mol)
NCC(N)C(=O)[N-]CO: N, 1466.5
NCC(N)C(=O)NC[O-]: O, 1520.3
NC[C-](N)C(=O)NCO: C, 1538.5
[NH-]C(CN)C(=O)NCO: N, 1552.8